Calculated electron affinities of radicals (isolated molecules, 298.15 K, machine-learned potential, ±0.6 kcal/mol)

radical	anion	electron affinity (kcal/mol)
COC(=O)[CH]NC(=O)C(CC(C)(C)C)C1CC1	COC(=O)[CH-]NC(=O)C(CC(C)(C)C)C1CC1	39.4
COC(=O)C[N]C(=O)C(CC(C)(C)C)C1CC1	COC(=O)C[N-]C(=O)C(CC(C)(C)C)C1CC1	73.7
COC(=O)CNC(=O)[C](CC(C)(C)C)C1CC1	COC(=O)CNC(=O)[C-](CC(C)(C)C)C1CC1	39.1
COC(=O)[CH]NC(=O)C(CC(C)=O)C(=O)O	COC(=O)[CH-]NC(=O)C(CC(C)=O)C(=O)O	53.9
COC(=O)C[N]C(=O)C(CC(C)=O)C(=O)O	COC(=O)C[N-]C(=O)C(CC(C)=O)C(=O)O	91.8
COC(=O)CNC(=O)[C](CC(C)=O)C(=O)O	COC(=O)CNC(=O)[C-](CC(C)=O)C(=O)O	72.3
COC(=O)CNC(=O)C([CH]C(C)=O)C(=O)O	COC(=O)CNC(=O)C([CH-]C(C)=O)C(=O)O	66.2
COC(=O)CNC(=O)C(CC(C)=O)C([O])=O	COC(=O)CNC(=O)C(CC(C)=O)C(=O)[O-]	97.5
COC(=O)[CH]NC(=O)C(CC(F)(F)F)SC	COC(=O)[CH-]NC(=O)C(CC(F)(F)F)SC	44.2
COC(=O)C[N]C(=O)C(CC(F)(F)F)SC	COC(=O)C[N-]C(=O)C(CC(F)(F)F)SC	78.2
COC(=O)CNC(=O)[C](CC(F)(F)F)SC	COC(=O)CNC(=O)[C-](CC(F)(F)F)SC	51.0
COC(=O)[CH]NC(=O)C(CO)C(F)(F)F	COC(=O)[CH-]NC(=O)C(CO)C(F)(F)F	50.5
COC(=O)C[N]C(=O)C(CO)C(F)(F)F	COC(=O)C[N-]C(=O)C(CO)C(F)(F)F	84.3
COC(=O)CNC(=O)[C](CO)C(F)(F)F	COC(=O)CNC(=O)[C-](CO)C(F)(F)F	63.9
COC(=O)[CH]NC(=O)C(CSC)C(C)C	COC(=O)[CH-]NC(=O)C(CSC)C(C)C	41.5
COC(=O)C[N]C(=O)C(CSC)C(C)C	COC(=O)C[N-]C(=O)C(CSC)C(C)C	74.7
COC(=O)CNC(=O)[C](CSC)C(C)C	COC(=O)CNC(=O)[C-](CSC)C(C)C	39.7
COC(CBr)C(=O)[N]CCl	COC(CBr)C(=O)[N-]CCl	86.1
CO[C](CC(=O)O)C(=O)NCC=O	CO[C-](CC(=O)O)C(=O)NCC=O	53.5
COC([CH]C(=O)O)C(=O)NCC=O	COC([CH-]C(=O)O)C(=O)NCC=O	60.8
COC(CC([O])=O)C(=O)NCC=O	COC(CC(=O)[O-])C(=O)NCC=O	95.6
COC(CC(=O)O)C(=O)[N]CC=O	COC(CC(=O)O)C(=O)[N-]CC=O	93.2
COC(CC(=O)O)C(=O)N[CH]C=O	COC(CC(=O)O)C(=O)N[CH-]C=O	52.0
CO[C](CC1CC1)C(=O)NCC(C)=O	CO[C-](CC1CC1)C(=O)NCC(C)=O	33.7
COC(CC1CC1)C(=O)[N]CC(C)=O	COC(CC1CC1)C(=O)[N-]CC(C)=O	76.4
COC(CC1CC1)C(=O)N[CH]C(C)=O	COC(CC1CC1)C(=O)N[CH-]C(C)=O	43.9
[CH2]C(=O)CNC(=O)C(CC1CC1)OC	[CH2-]C(=O)CNC(=O)C(CC1CC1)OC	55.4
CO[C](CSC)C(=O)NCC(C)=O	CO[C-](CSC)C(=O)NCC(C)=O	39.7
COC(CSC)C(=O)[N]CC(C)=O	COC(CSC)C(=O)[N-]CC(C)=O	78.7
[CH2]C(=O)CNC(=O)C(CSC)OC	[CH2-]C(=O)CNC(=O)C(CSC)OC	56.4
COC[C](C#N)C(=O)NCC(F)(F)F	COC[C-](C#N)C(=O)NCC(F)(F)F	70.7
COCC(C#N)C(=O)[N]CC(F)(F)F	COCC(C#N)C(=O)[N-]CC(F)(F)F	90.2
COCC(C(=O)[N]CC(=O)OC)[N+](=O)[O-]	COCC(C(=O)[N-]CC(=O)OC)[N+](=O)[O-]	83.5
COCC(C(=O)N[CH]C(=O)OC)[N+](=O)[O-]	COCC(C(=O)N[CH-]C(=O)OC)[N+](=O)[O-]	47.7
COC[C](C(=O)NCC(C)=O)S(C)(=O)=O	COC[C-](C(=O)NCC(C)=O)S(C)(=O)=O	74.8
COCC(C(=O)[N]CC(C)=O)S(C)(=O)=O	COCC(C(=O)[N-]CC(C)=O)S(C)(=O)=O	87.8
COCC(C(=O)N[CH]C(C)=O)S(C)(=O)=O	COCC(C(=O)N[CH-]C(C)=O)S(C)(=O)=O	51.2
[CH2]C(=O)CNC(=O)C(COC)S(C)(=O)=O	[CH2-]C(=O)CNC(=O)C(COC)S(C)(=O)=O	58.9
[CH2]S(=O)(=O)C(COC)C(=O)NCC(C)=O	[CH2-]S(=O)(=O)C(COC)C(=O)NCC(C)=O	65.8